Reaction enthalpies from bond strengths, calculated (isolated molecules, 298.15 K, bond dissociation enthalpies in kcal/mol, ±0.5 kcal/mol)

O=CCCO[N+](=O)[O-] + [H][H] (hydrogen) → CCO[N+](=O)[O-] (ethyl nitrate) + C=O (formaldehyde): ΔH -3.6 kcal/mol
  broken: C-C in O=CCCO[N+](=O)[O-] 83.4, H-H in [H][H] (hydrogen) 104.1
  formed: C-H in CCO[N+](=O)[O-] (ethyl nitrate) 103.0, C-H in C=O (formaldehyde) 88.1

O=[N+]([O-])CCO[N+](=O)[O-] + O (water) → O=[N+]([O-])CO + CO[N+](=O)[O-] (methyl nitrate): ΔH 9.9 kcal/mol
  broken: C-C in O=[N+]([O-])CCO[N+](=O)[O-] 88.0, O-H in O (water) 118.6
  formed: C-O in O=[N+]([O-])CO 96.5, C-H in CO[N+](=O)[O-] (methyl nitrate) 100.2

O=[N+]([O-])OCCC1CC1 + N (ammonia) → NCO[N+](=O)[O-] + CC1CC1 (methylcyclopropane): ΔH 3.6 kcal/mol
  broken: C-C in O=[N+]([O-])OCCC1CC1 87.9, N-H in N (ammonia) 107.2
  formed: C-N in NCO[N+](=O)[O-] 93.0, C-H in CC1CC1 (methylcyclopropane) 98.5

O=[N+]([O-])OCCCCO + OO (hydrogen peroxide) → O (water) + O=[N+]([O-])OCC(O)CCO: ΔH -65.9 kcal/mol
  broken: H-C in O=[N+]([O-])OCCCCO 99.5, O-O in OO (hydrogen peroxide) 50.1
  formed: H-O in O (water) 118.6, C-O in O=[N+]([O-])OCC(O)CCO 96.9

O=[N+]([O-])OCCc1ccc(C(F)(F)F)cc1 + OO (hydrogen peroxide) → Oc1ccc(C(F)(F)F)cc1 + O=[N+]([O-])OCCO: ΔH -53.4 kcal/mol
  broken: C-C in O=[N+]([O-])OCCc1ccc(C(F)(F)F)cc1 103.8, O-O in OO (hydrogen peroxide) 50.1
  formed: C-O in Oc1ccc(C(F)(F)F)cc1 112.3, C-O in O=[N+]([O-])OCCO 95.0

O=[N+]([O-])OCCc1ccc(F)cc1 + N (ammonia) → Nc1ccc(CCO[N+](=O)[O-])cc1 + F (hydrogen fluoride): ΔH -7.1 kcal/mol
  broken: C-F in O=[N+]([O-])OCCc1ccc(F)cc1 126.5, N-H in N (ammonia) 107.2
  formed: C-N in Nc1ccc(CCO[N+](=O)[O-])cc1 104.5, F-H in F (hydrogen fluoride) 136.3